Calculated heats of reaction (gas phase, 298.15 K, ±0.5 to 1.2 kcal/mol):

{"reaction": "NC(=O)CNc1cccc(-c2ccccc2)c1 + ClCl ⇌ NC(=O)C(Cl)Nc1cccc(-c2ccccc2)c1 + Cl", "type": "chlorination of a saturated carbon", "delta_h_kcal_per_mol": -31.0, "delta_g_kcal_per_mol": -30.5}
{"reaction": "NC(=O)CNc1cccc(-c2ccccc2)c1 + C ⇌ CCNc1cccc(-c2ccccc2)c1 + NC=O", "type": "exchange of groups with methane", "delta_h_kcal_per_mol": 9.9, "delta_g_kcal_per_mol": 6.8}
{"reaction": "NC(=O)CNc1cccc(-c2ccccc2)c1 + ClCl ⇌ NC(=O)CNc1cccc(-c2ccc(Cl)cc2)c1 + Cl", "type": "chlorination of the aromatic ring", "delta_h_kcal_per_mol": -29.5, "delta_g_kcal_per_mol": -28.9}
{"reaction": "NC(=O)CNc1cccc(-c2ccccc2)c1 + O ⇌ N + O=C(O)CNc1cccc(-c2ccccc2)c1", "type": "hydrolysis of the C(=O)-N bond", "delta_h_kcal_per_mol": 2.7, "delta_g_kcal_per_mol": 2.4}
{"reaction": "NC(=O)CNc1cccc(-c2ccccc2)c1 + C ⇌ CC(N)=O + CNc1cccc(-c2ccccc2)c1", "type": "exchange of groups with methane", "delta_h_kcal_per_mol": 5.9, "delta_g_kcal_per_mol": 1.8}
{"reaction": "NC(=O)CNc1cccc(-c2ccccc2)c1 + O[N+](=O)[O-] ⇌ NC(=O)CNc1cccc(-c2ccc([N+](=O)[O-])cc2)c1 + O", "type": "nitration of the aromatic ring with nitric acid", "delta_h_kcal_per_mol": -30.9, "delta_g_kcal_per_mol": -29.3}
{"reaction": "NC(=O)CNc1cccc(-c2ccccc2)c1 + O[N+](=O)[O-] ⇌ NC(=O)CNc1cc(-c2ccccc2)cc([N+](=O)[O-])c1 + O", "type": "nitration of the aromatic ring with nitric acid", "delta_h_kcal_per_mol": -30.7, "delta_g_kcal_per_mol": -29.2}
{"reaction": "NC(=O)CNc1cccc(-c2ccccc2)c1 + ClCl ⇌ NC(=O)CNc1ccc(Cl)c(-c2ccccc2)c1 + Cl", "type": "chlorination of the aromatic ring", "delta_h_kcal_per_mol": -27.1, "delta_g_kcal_per_mol": -26.6}
{"reaction": "CC(=O)ONCC(C)(C)C + C ⇌ CC + CC(C)(C)CNOC=O", "type": "exchange of groups with methane", "delta_h_kcal_per_mol": 10.2, "delta_g_kcal_per_mol": 10.0}
{"reaction": "CC(=O)ONCC(C)(C)C + ClCl ⇌ CC(=O)ONCC(C)(C)CCl + Cl", "type": "chlorination of a saturated carbon", "delta_h_kcal_per_mol": -30.3, "delta_g_kcal_per_mol": -28.9}
{"reaction": "CC(=O)ONCC(C)(C)C + C ⇌ CC(C)C + CCNOC(C)=O", "type": "exchange of groups with methane", "delta_h_kcal_per_mol": 4.5, "delta_g_kcal_per_mol": 2.3}
{"reaction": "CC(=O)ONCC(C)(C)C + ClCl ⇌ CC(=O)ONC(Cl)C(C)(C)C + Cl", "type": "chlorination of a saturated carbon", "delta_h_kcal_per_mol": -33.4, "delta_g_kcal_per_mol": -32.4}
{"reaction": "CC(=O)Nc1nnoc1NCc1ncnc2ccccc12 + O[N+](=O)[O-] ⇌ CC(=O)Nc1nnoc1NCc1ncnc2cc([N+](=O)[O-])ccc12 + O", "type": "nitration of the aromatic ring with nitric acid", "delta_h_kcal_per_mol": -27.4, "delta_g_kcal_per_mol": -25.2}
{"reaction": "CC(=O)Nc1nnoc1NCc1ncnc2ccccc12 + ClCl ⇌ CC(=O)Nc1nnoc1NC(Cl)c1ncnc2ccccc12 + Cl", "type": "chlorination of a saturated carbon", "delta_h_kcal_per_mol": -30.0, "delta_g_kcal_per_mol": -29.1}
{"reaction": "CC(=O)Nc1nnoc1NCc1ncnc2ccccc12 + O ⇌ CC(=O)O + Nc1nnoc1NCc1ncnc2ccccc12", "type": "hydrolysis of the C(=O)-N bond", "delta_h_kcal_per_mol": 3.5, "delta_g_kcal_per_mol": 0.9}
{"reaction": "CC(=O)Nc1nnoc1NCc1ncnc2ccccc12 + ClCl ⇌ O=C(CCl)Nc1nnoc1NCc1ncnc2ccccc12 + Cl", "type": "chlorination of a saturated carbon", "delta_h_kcal_per_mol": -24.7, "delta_g_kcal_per_mol": -22.7}
{"reaction": "CC(=O)Nc1nnoc1NCc1ncnc2ccccc12 + ClCl ⇌ CC(=O)Nc1nnoc1NCc1nc(Cl)nc2ccccc12 + Cl", "type": "chlorination of the aromatic ring", "delta_h_kcal_per_mol": -28.7, "delta_g_kcal_per_mol": -27.4}
{"reaction": "CC(=O)Nc1nnoc1NCc1ncnc2ccccc12 + O[N+](=O)[O-] ⇌ CC(=O)Nc1nnoc1NCc1ncnc2ccc([N+](=O)[O-])cc12 + O", "type": "nitration of the aromatic ring with nitric acid", "delta_h_kcal_per_mol": -27.5, "delta_g_kcal_per_mol": -25.5}
{"reaction": "CC(=O)Nc1nnoc1NCc1ncnc2ccccc12 + ClCl ⇌ CC(=O)Nc1nnoc1NCc1ncnc2cccc(Cl)c12 + Cl", "type": "chlorination of the aromatic ring", "delta_h_kcal_per_mol": -24.4, "delta_g_kcal_per_mol": -23.4}
{"reaction": "CC(=O)Nc1nnoc1NCc1ncnc2ccccc12 + C ⇌ CC + O=CNc1nnoc1NCc1ncnc2ccccc12", "type": "exchange of groups with methane", "delta_h_kcal_per_mol": 9.3, "delta_g_kcal_per_mol": 8.9}
{"reaction": "NC(=O)CC1CCCCC1 + ClCl ⇌ NC(=O)C(Cl)C1CCCCC1 + Cl", "type": "chlorination of a saturated carbon", "delta_h_kcal_per_mol": -29.9, "delta_g_kcal_per_mol": -28.8}
{"reaction": "NC(=O)CC1CCCCC1 + ClCl ⇌ NC(=O)CC1CCC(Cl)CC1 + Cl", "type": "chlorination of a saturated carbon", "delta_h_kcal_per_mol": -32.5, "delta_g_kcal_per_mol": -31.7}
{"reaction": "NC(=O)CC1CCCCC1 + C ⇌ CCC1CCCCC1 + NC=O", "type": "exchange of groups with methane", "delta_h_kcal_per_mol": 9.5, "delta_g_kcal_per_mol": 7.5}
{"reaction": "NC(=O)CC1CCCCC1 + O ⇌ N + O=C(O)CC1CCCCC1", "type": "hydrolysis of the C(=O)-N bond", "delta_h_kcal_per_mol": 0.5, "delta_g_kcal_per_mol": 1.0}
{"reaction": "NC(=O)CC1CCCCC1 + C ⇌ CC(N)=O + CC1CCCCC1", "type": "exchange of groups with methane", "delta_h_kcal_per_mol": 3.0, "delta_g_kcal_per_mol": 0.0}
{"reaction": "NCCC(F)F + C ⇌ CCC(F)F + CN", "type": "exchange of groups with methane", "delta_h_kcal_per_mol": 4.7, "delta_g_kcal_per_mol": 2.8}
{"reaction": "NCCC(F)F + ClCl ⇌ NC(Cl)CC(F)F + Cl", "type": "chlorination of a saturated carbon", "delta_h_kcal_per_mol": -34.9, "delta_g_kcal_per_mol": -34.1}
{"reaction": "NCCC(F)F + C ⇌ CC(F)F + CCN", "type": "exchange of groups with methane", "delta_h_kcal_per_mol": 2.6, "delta_g_kcal_per_mol": 0.7}
{"reaction": "NCCC(F)F + ClCl ⇌ NCC(Cl)C(F)F + Cl", "type": "chlorination of a saturated carbon", "delta_h_kcal_per_mol": -28.2, "delta_g_kcal_per_mol": -27.2}
{"reaction": "CC(=Cc1cccs1)c1ccc(C#N)cc1 + Br ⇌ CC(c1ccc(C#N)cc1)C(Br)c1cccs1", "type": "addition of hydrogen bromide to the C=C bond", "delta_h_kcal_per_mol": -11.5, "delta_g_kcal_per_mol": -0.3}
{"reaction": "CC(=Cc1cccs1)c1ccc(C#N)cc1 + Cl ⇌ CC(Cl)(Cc1cccs1)c1ccc(C#N)cc1", "type": "addition of hydrogen chloride to the C=C bond", "delta_h_kcal_per_mol": -10.6, "delta_g_kcal_per_mol": 1.1}
{"reaction": "CC(=Cc1cccs1)c1ccc(C#N)cc1 + O[N+](=O)[O-] ⇌ CC(=Cc1sccc1[N+](=O)[O-])c1ccc(C#N)cc1 + O", "type": "nitration of the aromatic ring with nitric acid", "delta_h_kcal_per_mol": -27.7, "delta_g_kcal_per_mol": -25.9}
{"reaction": "CC(=Cc1cccs1)c1ccc(C#N)cc1 + Br ⇌ CC(Br)(Cc1cccs1)c1ccc(C#N)cc1", "type": "addition of hydrogen bromide to the C=C bond", "delta_h_kcal_per_mol": -12.4, "delta_g_kcal_per_mol": -0.7}
{"reaction": "CC(=Cc1cccs1)c1ccc(C#N)cc1 + ClCl ⇌ N#Cc1ccc(C(=Cc2cccs2)CCl)cc1 + Cl", "type": "chlorination of a saturated carbon", "delta_h_kcal_per_mol": -26.8, "delta_g_kcal_per_mol": -26.0}
{"reaction": "CC(=Cc1cccs1)c1ccc(C#N)cc1 + ClCl ⇌ CC(=Cc1cccs1)c1ccc(C#N)c(Cl)c1 + Cl", "type": "chlorination of the aromatic ring", "delta_h_kcal_per_mol": -26.9, "delta_g_kcal_per_mol": -26.0}
{"reaction": "CC(=Cc1cccs1)c1ccc(C#N)cc1 + C=CC=C ⇌ CC1(c2ccc(C#N)cc2)CC=CCC1c1cccs1", "type": "Diels-Alder reaction with 1,3-butadiene", "delta_h_kcal_per_mol": -34.0, "delta_g_kcal_per_mol": -17.9}
{"reaction": "CC(=Cc1cccs1)c1ccc(C#N)cc1 + C ⇌ CC + N#Cc1ccc(C=Cc2cccs2)cc1", "type": "exchange of groups with methane", "delta_h_kcal_per_mol": 2.7, "delta_g_kcal_per_mol": 1.5}
{"reaction": "CCN(N)c1ccc(C(C)(C)C)cn1 + O[N+](=O)[O-] ⇌ CCN(N)c1ncc(C(C)(C)C)cc1[N+](=O)[O-] + O", "type": "nitration of the aromatic ring with nitric acid", "delta_h_kcal_per_mol": -25.3, "delta_g_kcal_per_mol": -23.3}
{"reaction": "CCN(N)c1ccc(C(C)(C)C)cn1 + O[N+](=O)[O-] ⇌ CCN(N)c1ccc(C(C)(C)C)c([N+](=O)[O-])n1 + O", "type": "nitration of the aromatic ring with nitric acid", "delta_h_kcal_per_mol": -26.3, "delta_g_kcal_per_mol": -24.4}
{"reaction": "CCN(N)c1ccc(C(C)(C)C)cn1 + ClCl ⇌ CCN(N)c1ccc(C(C)(C)C)c(Cl)n1 + Cl", "type": "chlorination of the aromatic ring", "delta_h_kcal_per_mol": -28.3, "delta_g_kcal_per_mol": -27.4}
{"reaction": "CCN(N)c1ccc(C(C)(C)C)cn1 + C ⇌ CC + CN(N)c1ccc(C(C)(C)C)cn1", "type": "exchange of groups with methane", "delta_h_kcal_per_mol": 4.5, "delta_g_kcal_per_mol": 3.6}
{"reaction": "CCN(N)c1ccc(C(C)(C)C)cn1 + ClCl ⇌ CCN(N)c1ncc(C(C)(C)C)cc1Cl + Cl", "type": "chlorination of the aromatic ring", "delta_h_kcal_per_mol": -26.4, "delta_g_kcal_per_mol": -25.4}
{"reaction": "CCN(N)c1ccc(C(C)(C)C)cn1 + ClCl ⇌ CCN(N)c1ccc(C(C)(C)CCl)cn1 + Cl", "type": "chlorination of a saturated carbon", "delta_h_kcal_per_mol": -28.6, "delta_g_kcal_per_mol": -27.9}
{"reaction": "CCN(N)c1ccc(C(C)(C)C)cn1 + ClCl ⇌ CC(C)(C)c1ccc(N(N)CCCl)nc1 + Cl", "type": "chlorination of a saturated carbon", "delta_h_kcal_per_mol": -29.2, "delta_g_kcal_per_mol": -28.0}
{"reaction": "c1cc2[nH]nnc2cn1 + ClCl ⇌ Clc1cc2[nH]nnc2cn1 + Cl", "type": "chlorination of the aromatic ring", "delta_h_kcal_per_mol": -29.5, "delta_g_kcal_per_mol": -29.0}
{"reaction": "c1cc2[nH]nnc2cn1 + O[N+](=O)[O-] ⇌ O=[N+]([O-])c1cncc2nn[nH]c12 + O", "type": "nitration of the aromatic ring with nitric acid", "delta_h_kcal_per_mol": -29.2, "delta_g_kcal_per_mol": -27.6}
{"reaction": "c1cc2[nH]nnc2cn1 + ClCl ⇌ Clc1nccc2[nH]nnc12 + Cl", "type": "chlorination of the aromatic ring", "delta_h_kcal_per_mol": -29.5, "delta_g_kcal_per_mol": -29.0}
{"reaction": "c1cc2[nH]nnc2cn1 + O[N+](=O)[O-] ⇌ O=[N+]([O-])c1nccc2[nH]nnc12 + O", "type": "nitration of the aromatic ring with nitric acid", "delta_h_kcal_per_mol": -23.1, "delta_g_kcal_per_mol": -22.0}